## Computed bonds broken and formed (gas phase, 298.15 K, bond dissociation enthalpies in kJ/mol, from a machine-learned potential, ±2 kJ/mol)

COC(O)(CO)C(C)=O + Br (hydrogen bromide) -> CBr (bromomethane) + COC(O)(C=O)CO; broken C-C in COC(O)(CO)C(C)=O 370.2, Br-H in Br (hydrogen bromide) 364.7; formed C-Br in CBr (bromomethane) 293.5, C-H in COC(O)(C=O)CO 383.9; ΔH 734.9 - 677.4 = 57.5 kJ/mol